Geometry and vibrations (calculated, gas phase, Å, at the energy minimum)

C(=N/[C@@H]1C[C@H]2CCCC[C@@H]2CN1)/[C@@H]1CCc2[nH]nnc21, C15H23N5:

Vibrational wavenumbers, cm⁻¹: 20, 37, 54, 70, 90, 140, 155, 171, 205, 225, 236, 292, 321, 332, 359, 369, 396, 409, 441, 457, 486, 496, 515, 558, 560, 566, 642, 687, 702, 714, 735, 761, 776, 821, 842, 854, 864, 880, 904, 909, 935, 940, 956, 972, 981, 997, 1012, 1020, 1032, 1036, 1044, 1061, 1078, 1096, 1109, 1127, 1146, 1156, 1161, 1176, 1184, 1192, 1198, 1208, 1235, 1247, 1252, 1281, 1282, 1289, 1294, 1305, 1310, 1313, 1333, 1348, 1351, 1366, 1370, 1370, 1380, 1383, 1386, 1390, 1404, 1410, 1415, 1428, 1483, 1488, 1489, 1491, 1494, 1498, 1504, 1506, 1510, 1533, 1626, 1703, 2980, 2990, 2998, 3008, 3012, 3016, 3016, 3021, 3036, 3053, 3056, 3059, 3060, 3067, 3070, 3070, 3076, 3077, 3094, 3103, 3123, 3524, 3674
Zero-point energy: 996.0 kJ/mol
Entropy at 298.15 K (vibrations below 60 cm^-1 counted as 60): 546.2 J/(mol K)
Rotational constants (GHz): 0.654, 0.193, 0.156

43
C15H23N5
C -2.26 -2.10 -0.29
H 1.48 -0.38 -2.28
H 5.24 1.35 -1.10
H -0.34 1.85 -1.16
N -1.31 -2.44 -1.20
N -2.96 -3.81 -1.36
H 3.70 -0.58 -1.21
C 2.08 2.00 0.16
C -0.66 1.31 0.88
C 3.59 1.81 0.21
C -4.45 -2.61 0.52
H 4.06 2.70 0.64
H -0.60 0.12 -0.93
C 1.48 2.26 1.53
H 1.85 2.88 -0.47
H -3.42 -2.08 2.35
H 3.81 0.98 0.88
C -3.75 -1.57 1.44
C -2.49 -1.01 0.71
C -1.33 -0.83 1.66
H 3.88 0.14 -2.81
H -1.17 -1.68 2.33
N -1.74 -3.49 -1.85
H -1.71 1.59 0.80
H -5.27 -2.16 -0.04
C 1.97 0.50 -1.86
H -4.85 -3.45 1.08
H -0.34 2.66 2.34
H -2.72 -0.07 0.21
H 1.61 -0.08 0.16
H 4.01 2.39 -1.81
H 1.73 1.41 2.18
N -0.52 0.14 1.76
C -3.32 -2.96 -0.38
C 4.16 1.52 -1.17
C 3.48 0.31 -1.81
N 0.04 2.46 1.42
H 1.73 1.34 -2.52
C 1.40 0.79 -0.48
H 1.91 3.16 1.97
H -4.43 -0.77 1.75
H -3.44 -4.60 -1.75
C -0.11 1.00 -0.51

C(=N/[C@@H]1C[C@H]2CCCC[C@@H]2N1)/c1c[nH]nn1, C11H17N5:

Vibrational wavenumbers, cm⁻¹: 29, 45, 84, 103, 157, 183, 196, 245, 276, 326, 336, 366, 383, 432, 472, 504, 553, 594, 604, 609, 692, 724, 728, 780, 786, 824, 855, 864, 880, 882, 916, 945, 952, 964, 989, 1000, 1017, 1037, 1047, 1062, 1078, 1088, 1101, 1130, 1134, 1144, 1161, 1175, 1216, 1235, 1253, 1265, 1275, 1292, 1297, 1316, 1326, 1344, 1348, 1354, 1372, 1378, 1382, 1386, 1404, 1409, 1417, 1465, 1487, 1492, 1492, 1493, 1496, 1507, 1575, 1681, 2976, 2997, 2999, 3014, 3016, 3022, 3026, 3044, 3075, 3078, 3079, 3084, 3121, 3134, 3265, 3471, 3667
Zero-point energy: 750.6 kJ/mol
Entropy at 298.15 K (vibrations below 60 cm^-1 counted as 60): 477.2 J/(mol K)
Rotational constants (GHz): 1.547, 0.241, 0.222

33
C11H17N5
C 3.01 1.08 1.71
H 2.74 0.98 0.67
H 0.60 1.69 1.18
H -3.68 0.04 -1.02
H 0.89 -1.50 -2.38
H -1.76 -1.06 0.15
H 4.96 1.92 1.61
C 2.35 0.72 2.86
H -0.09 0.67 -1.68
N 4.19 1.57 2.15
H -2.08 1.01 1.42
H -0.98 -0.55 -3.67
H 0.82 -1.04 0.48
C -1.61 -0.13 -0.41
C -1.38 1.00 0.58
H -1.43 1.96 0.07
N 3.18 1.00 3.92
C -2.69 -0.01 -1.47
C -0.23 -0.22 -1.05
N 4.28 1.52 3.49
C -0.10 -1.44 -1.92
H 0.99 -0.40 4.08
C 0.06 0.74 1.09
N 0.02 0.05 2.36
H -2.54 0.91 -2.03
H -0.22 -2.34 -1.31
N 0.72 -0.11 0.07
C -2.59 -1.22 -2.40
H -3.32 -1.13 -3.21
H -1.15 -2.29 -3.61
C 1.06 0.09 3.11
C -1.19 -1.39 -3.00
H -2.85 -2.12 -1.84

C(=N/[C@@H]1C[C@@H]2CCN[C@@H]2C1)/c1cccc2ccccc12, C18H20N2:

Vibrational wavenumbers, cm⁻¹: 23, 38, 58, 72, 102, 139, 145, 174, 231, 242, 307, 329, 364, 391, 407, 411, 449, 472, 500, 513, 544, 568, 584, 612, 638, 674, 740, 750, 754, 766, 791, 801, 805, 818, 822, 852, 873, 882, 903, 922, 925, 944, 950, 966, 975, 987, 992, 1000, 1008, 1019, 1032, 1040, 1056, 1059, 1085, 1095, 1121, 1157, 1162, 1176, 1179, 1186, 1213, 1228, 1231, 1257, 1260, 1262, 1291, 1293, 1313, 1324, 1336, 1342, 1358, 1362, 1367, 1378, 1390, 1404, 1418, 1428, 1471, 1477, 1490, 1493, 1497, 1509, 1513, 1550, 1627, 1636, 1669, 1682, 3032, 3035, 3040, 3048, 3048, 3056, 3070, 3089, 3090, 3100, 3107, 3111, 3176, 3178, 3185, 3190, 3197, 3204, 3208, 3486
Zero-point energy: 905.0 kJ/mol
Entropy at 298.15 K (vibrations below 60 cm^-1 counted as 60): 528.6 J/(mol K)
Rotational constants (GHz): 0.865, 0.171, 0.154

40
C18H20N2
C -1.21 0.30 -1.15
N 0.18 -0.84 0.59
C -0.36 0.54 -2.20
N 1.97 -1.81 2.93
H -5.23 1.31 0.88
C -1.91 2.11 -3.17
C -0.71 1.45 -3.22
C -3.36 0.79 0.01
H -3.10 0.12 0.81
H 4.30 -1.04 0.85
H -2.18 2.81 -3.95
H 3.47 -0.37 2.95
H -1.63 -1.50 0.03
C -4.04 2.58 -2.03
C 1.23 0.16 0.51
C -4.90 2.37 -0.98
H 2.09 -3.90 2.63
C -4.55 1.47 0.05
C -2.80 1.90 -2.10
H 3.09 0.39 -0.53
C 1.73 0.46 1.93
H 2.23 -1.06 -1.02
C 3.23 -1.22 0.92
C 2.68 -3.00 2.45
H -4.30 3.28 -2.81
H -0.03 1.61 -4.05
H 2.29 1.40 1.90
H 0.58 0.00 -2.27
H 3.61 -3.10 3.00
C 2.48 -0.43 -0.17
H 0.92 0.57 2.64
C 2.95 -2.73 0.96
C -2.46 0.98 -1.07
H 1.04 -1.84 2.52
H -5.84 2.89 -0.94
H 2.06 -2.96 0.38
H 0.89 1.07 0.00
H 3.78 -3.32 0.56
C 2.67 -0.69 2.28
C -0.87 -0.73 -0.12

C(=N/[C@@H]1C[C@@H]2CCO[C@@H]2CCCN1)/c1cccnc1, C15H21N3O:

Vibrational wavenumbers, cm⁻¹: 22, 39, 55, 65, 105, 116, 160, 166, 187, 214, 230, 270, 300, 343, 384, 403, 407, 425, 439, 480, 483, 509, 579, 615, 628, 652, 699, 719, 720, 728, 784, 806, 823, 848, 870, 893, 914, 924, 928, 938, 953, 973, 984, 990, 1007, 1016, 1022, 1041, 1044, 1062, 1068, 1089, 1109, 1134, 1140, 1146, 1176, 1198, 1208, 1214, 1217, 1224, 1231, 1245, 1270, 1271, 1281, 1314, 1320, 1329, 1340, 1356, 1367, 1378, 1385, 1389, 1397, 1412, 1417, 1424, 1429, 1462, 1481, 1488, 1496, 1498, 1509, 1517, 1523, 1538, 1613, 1636, 1682, 2974, 3016, 3017, 3021, 3026, 3042, 3051, 3054, 3073, 3076, 3078, 3083, 3084, 3092, 3100, 3109, 3176, 3181, 3203, 3211, 3561
Zero-point energy: 915.8 kJ/mol
Entropy at 298.15 K (vibrations below 60 cm^-1 counted as 60): 540.3 J/(mol K)
Rotational constants (GHz): 0.706, 0.208, 0.172

40
C15H21N3O
C -0.45 0.58 -2.82
C -1.43 2.04 2.14
H 2.26 -1.41 -3.70
O 2.94 -2.12 -1.32
H -0.33 0.19 2.33
H 1.20 -3.53 0.37
H 1.30 -2.20 1.53
H 3.40 -1.44 0.57
H -1.28 0.07 0.41
H -2.62 3.82 2.37
H 1.24 -2.91 -2.18
C 2.95 -2.32 0.09
H -0.36 -1.42 -3.60
H -2.95 0.82 5.42
C -0.84 2.55 0.87
C -2.35 2.86 2.80
N -1.62 0.41 3.90
H -0.77 3.64 0.84
H 1.10 0.02 0.87
C -2.92 2.42 3.98
C -2.53 1.19 4.49
H -0.25 -1.94 -0.67
N -0.47 1.95 -0.19
H 0.24 1.40 -2.60
C 0.78 -0.13 -0.17
N -1.18 0.17 -1.62
H 0.48 -0.22 -4.55
C 0.78 -1.62 -0.53
H 1.49 0.43 -0.77
C 0.30 -0.55 -3.53
C 1.50 -2.49 0.50
C 1.60 -1.95 -1.78
H -2.12 0.54 -1.65
C 1.65 -0.95 -2.93
H 3.57 -3.18 0.33
C -1.09 0.84 2.76
H 2.19 -0.06 -2.61
H -1.18 0.98 -3.52
H -3.65 3.02 4.51
C -0.60 0.50 -0.34